Computed electron affinities of radicals (gas phase, 298.15 K, from a machine-learned potential, ±0.5 kcal/mol)

radical: anion, electron affinity (kcal/mol)
[CH2]C(=O)NCC(C)O: [CH2-]C(=O)NCC(C)O, 41.6
[CH2]C(=O)OCC(C)F: [CH2-]C(=O)OCC(C)F, 45.6
[CH2]C(=O)NCC(C)OO: [CH2-]C(=O)NCC(C)OO, 46.2
[CH2]C(=O)OCC(C)S: [CH2-]C(=O)OCC(C)S, 46.4
CC(=O)NCC(C)O[O]: CC(=O)NCC(C)O[O-], 50.4
[CH2]C(=O)OCC(C)O: [CH2-]C(=O)OCC(C)O, 51.0
CC(=O)OCC(C)[O]: CC(=O)OCC(C)[O-], 54.0
CC(=O)OCC(C)[S]: CC(=O)OCC(C)[S-], 55.3
CC(=O)NCC(C)[O]: CC(=O)NCC(C)[O-], 59.8
CC(=O)[N]CC(C)O: CC(=O)[N-]CC(C)O, 69.7
CC(=O)[N]CC(C)OO: CC(=O)[N-]CC(C)OO, 74.4